**Conformers, computed (gas phase, atoms numbered as in the SMILES, hydrogens last, ±0.1 kcal/mol)**

CP(C)CCCS:

conformer,shape,relative energy (kcal/mol)
1,C1-P2-C4-C5 -173°; P2-C4-C5-C6 -52°; C4-C5-C6-S7 -57°; C5-C6-S7-H20 78°,0.00
2,C1-P2-C4-C5 75°; P2-C4-C5-C6 174°; C4-C5-C6-S7 67°; C5-C6-S7-H20 -70°,0.25
3,C1-P2-C4-C5 76°; P2-C4-C5-C6 179°; C4-C5-C6-S7 65°; C5-C6-S7-H20 67°,0.31
4,C1-P2-C4-C5 -177°; P2-C4-C5-C6 -65°; C4-C5-C6-S7 180°; C5-C6-S7-H20 61°,0.52
5,C1-P2-C4-C5 -177°; P2-C4-C5-C6 -68°; C4-C5-C6-S7 -177°; C5-C6-S7-H20 -66°,0.66

CC#C/C=C(/C)c1ccco1:

conformer,shape,relative energy (kcal/mol)
1,C4-C5-C7-C8 -1°,0.00
2,C4-C5-C7-C8 180°,1.47

CC#C/C=C(\C)c1ccco1:

conformer,shape,relative energy (kcal/mol)
1,C4-C5-C7-C8 -180°,0.00
2,C4-C5-C7-C8 0°,1.66

CC/C=C/C(=O)OCOC:

conformer,shape,relative energy (kcal/mol)
1,C1-C2-C3-C4 0°; C3-C4-C5-O6 2°; C4-C5-O7-C8 180°; C5-O7-C8-O9 -101°; O7-C8-O9-C10 75°,0.00
2,C1-C2-C3-C4 -116°; C3-C4-C5-O6 1°; C4-C5-O7-C8 -179°; C5-O7-C8-O9 102°; O7-C8-O9-C10 -74°,0.16
3,C1-C2-C3-C4 117°; C3-C4-C5-O6 -2°; C4-C5-O7-C8 176°; C5-O7-C8-O9 -89°; O7-C8-O9-C10 -68°,0.45
4,C1-C2-C3-C4 1°; C3-C4-C5-O6 1°; C4-C5-O7-C8 -179°; C5-O7-C8-O9 -179°; O7-C8-O9-C10 71°,0.58
5,C1-C2-C3-C4 119°; C3-C4-C5-O6 -1°; C4-C5-O7-C8 180°; C5-O7-C8-O9 179°; O7-C8-O9-C10 -72°,0.73

CC/C=C\C(=O)OCOC:

conformer,shape,relative energy (kcal/mol)
1,C1-C2-C3-C4 96°; C3-C4-C5-O6 -10°; C4-C5-O7-C8 179°; C5-O7-C8-O9 -102°; O7-C8-O9-C10 74°,0.00
2,C1-C2-C3-C4 117°; C3-C4-C5-O6 4°; C4-C5-O7-C8 -180°; C5-O7-C8-O9 103°; O7-C8-O9-C10 -74°,0.14
3,C1-C2-C3-C4 94°; C3-C4-C5-O6 -9°; C4-C5-O7-C8 176°; C5-O7-C8-O9 -86°; O7-C8-O9-C10 -68°,0.16
4,C1-C2-C3-C4 96°; C3-C4-C5-O6 -13°; C4-C5-O7-C8 -180°; C5-O7-C8-O9 -180°; O7-C8-O9-C10 -70°,0.52
5,C1-C2-C3-C4 100°; C3-C4-C5-O6 -9°; C4-C5-O7-C8 179°; C5-O7-C8-O9 -179°; O7-C8-O9-C10 71°,0.57

CS[C@@H]1NCC[C@@]2(S)N[C@@H]12:

conformer,shape,relative energy (kcal/mol)
1,C1-S2-C3-N4 62°; C6-C7-S8-H20 60°,0.00
2,C1-S2-C3-N4 63°; C6-C7-S8-H20 -72°,1.29
3,C1-S2-C3-N4 -65°; C6-C7-S8-H20 -63°,1.38
4,C1-S2-C3-N4 -66°; C6-C7-S8-H20 161°,1.52
5,C1-S2-C3-N4 -158°; C6-C7-S8-H20 -62°,2.44